Conformers of COCO[SiH2]C(=O)O (computed, isolated molecules, atoms numbered as in the SMILES, hydrogens last, ±0.4 kJ/mol)

conformer: shape, ΔE (kJ/mol)
1: C1-O2-C3-O4 75°; O2-C3-O4-Si5 42°; C3-O4-Si5-C6 48°; O4-Si5-C6-O7 13°; Si5-C6-O8-H16 -179°, 0.00
2: C1-O2-C3-O4 -72°; O2-C3-O4-Si5 -80°; C3-O4-Si5-C6 58°; O4-Si5-C6-O7 167°; Si5-C6-O8-H16 0°; hydrogen bond O8-H···O2 1.81 Å, 0.30
3: C1-O2-C3-O4 -74°; O2-C3-O4-Si5 -64°; C3-O4-Si5-C6 85°; O4-Si5-C6-O7 -167°; Si5-C6-O8-H16 177°, 2.01
4: C1-O2-C3-O4 68°; O2-C3-O4-Si5 143°; C3-O4-Si5-C6 66°; O4-Si5-C6-O7 -21°; Si5-C6-O8-H16 177°, 6.56
5: C1-O2-C3-O4 -176°; O2-C3-O4-Si5 65°; C3-O4-Si5-C6 -77°; O4-Si5-C6-O7 -161°; Si5-C6-O8-H16 4°; hydrogen bond O8-H···O2 1.85 Å, 6.78